Enthalpies of isomers (calculated, gas phase, 298.15 K)

C9H11F3N2 (±3 kJ/mol):

isomer: enthalpy above the lowest of these (kJ/mol)
CC(C)(C)c1ncc(C(F)(F)F)cn1: 0
CC(C)(C)c1cnc(C(F)(F)F)nc1: 17
CC(C)(C)c1cnc(C(F)(F)F)cn1: 19
CC(C)(C)c1nccnc1C(F)(F)F: 55

C5H7NO4 (±0.8 kJ/mol):

N[C@@H]1C[C@@H](C(=O)O)OC1=O: 0
N[C@@H]1C[C@H](C(=O)O)OC1=O: 3